Calculated bonds broken and formed (gas phase, 298.15 K, bond dissociation enthalpies in kcal/mol, from a machine-learned potential, ±0.5 kcal/mol):

CC(C)c1cscc1C=O + BrBr (bromine) -> CC(C)Br + O=Cc1cscc1Br
Broken: C-C in CC(C)c1cscc1C=O 105.3, Br-Br in BrBr (bromine) 46.0
Formed: C-Br in CC(C)Br 71.2, C-Br in O=Cc1cscc1Br 83.1
ΔH = 151.3 - 154.3 = -3.0 kcal/mol